# Effects of one substituent (computed, isolated molecules, 298.15 K, ±0.5 kcal/mol)

## Bond dissociation enthalpy

substituent,molecule,product,bond dissociation enthalpy (kcal/mol)
trimethylsilyl,CC(C)(C)c1ccc([Si](C)(C)C)cc1,CC(C)(C)c1c[c]c([Si](C)(C)C)cc1 + [H],110.3
tert-butyl,CC(C)(C)c1ccc(C(C)(C)C)cc1,CC(C)(C)c1[c]cc(C(C)(C)C)cc1 + [H],111.0
isopropyl,CC(C)c1ccc(C(C)(C)C)cc1,CC(C)c1[c]cc(C(C)(C)C)cc1 + [H],111.6
ethyl,CCc1ccc(C(C)(C)C)cc1,CCc1[c]cc(C(C)(C)C)cc1 + [H],112.1
methylthio,CSc1ccc(C(C)(C)C)cc1,CSc1[c]cc(C(C)(C)C)cc1 + [H],112.2
methyl,Cc1ccc(C(C)(C)C)cc1,Cc1[c]cc(C(C)(C)C)cc1 + [H],112.2
benzyl,CC(C)(C)c1ccc(Cc2ccccc2)cc1,CC(C)(C)c1c[c]c(Cc2ccccc2)cc1 + [H],112.3
H,CC(C)(C)c1ccccc1 (tert-butylbenzene),CC(C)(C)c1c[c]ccc1 + [H],112.3
cyanomethyl,CC(C)(C)c1ccc(CC#N)cc1,CC(C)(C)c1c[c]c(CC#N)cc1 + [H],112.3
cyclopropyl,CC(C)(C)c1ccc(C2CC2)cc1,CC(C)(C)c1c[c]c(C2CC2)cc1 + [H],112.4
mercapto,CC(C)(C)c1ccc(S)cc1,CC(C)(C)c1c[c]c(S)cc1 + [H],112.5
acetamido,CC(=O)Nc1ccc(C(C)(C)C)cc1,CC(=O)Nc1[c]cc(C(C)(C)C)cc1 + [H],112.6
phosphono,CC(C)(C)c1ccc(P(=O)(O)O)cc1,CC(C)(C)c1c[c]c(P(=O)(O)O)cc1 + [H],112.9
hydroxymethyl,CC(C)(C)c1ccc(CO)cc1,CC(C)(C)c1c[c]c(CO)cc1 + [H],113.0
formyl,CC(C)(C)c1ccc(C=O)cc1,CC(C)(C)c1c[c]c(C=O)cc1 + [H],113.0
nitroamino,CC(C)(C)c1ccc(N[N+](=O)[O-])cc1,CC(C)(C)c1c[c]c(N[N+](=O)[O-])cc1 + [H],113.3
carboxy,CC(C)(C)c1ccc(C(=O)O)cc1,CC(C)(C)c1c[c]c(C(=O)O)cc1 + [H],113.5
acetoxy,CC(=O)Oc1ccc(C(C)(C)C)cc1,CC(=O)Oc1[c]cc(C(C)(C)C)cc1 + [H],113.5
methylsulfonyl,CC(C)(C)c1ccc(S(C)(=O)=O)cc1,CC(C)(C)c1c[c]c(S(C)(=O)=O)cc1 + [H],114.1
chloro,CC(C)(C)c1ccc(Cl)cc1,CC(C)(C)c1c[c]c(Cl)cc1 + [H],114.1

substituent,molecule,product,bond dissociation enthalpy (kcal/mol)
vinyl,C=CCNC(=O)C(N)Cl,[CH2]C=C + [NH]C(=O)C(N)Cl,82.6
ethynyl,C#CCNC(=O)C(N)Cl,C#C[CH2] + [NH]C(=O)C(N)Cl,83.9
4-(trifluoromethyl)phenyl,NC(Cl)C(=O)NCc1ccc(C(F)(F)F)cc1,[NH]C(=O)C(N)Cl + [CH2]c1ccc(C(F)(F)F)cc1,85.2
phenyl,NC(Cl)C(=O)NCc1ccccc1,[NH]C(=O)C(N)Cl + [CH2]c1ccccc1,85.5
formyl,NC(Cl)C(=O)NCC=O,[NH]C(=O)C(N)Cl + [CH2]C=O,90.9
mercapto,NC(Cl)C(=O)NCS,[NH]C(=O)C(N)Cl + [CH2]S,91.1
methylthio,CSCNC(=O)C(N)Cl,[CH2]SC + [NH]C(=O)C(N)Cl,91.4
amino,NCNC(=O)C(N)Cl,[CH2]N + [NH]C(=O)C(N)Cl,93.7
methoxycarbonyl,COC(=O)CNC(=O)C(N)Cl,[CH2]C(=O)OC + [NH]C(=O)C(N)Cl,93.8
bromo,NC(Cl)C(=O)NCBr,[NH]C(=O)C(N)Cl + [CH2]Br,96.2
nitro,NC(Cl)C(=O)NC[N+](=O)[O-],[NH]C(=O)C(N)Cl + [CH2][N+](=O)[O-],96.8
trifluoromethyl,NC(Cl)C(=O)NCC(F)(F)F,[NH]C(=O)C(N)Cl + [CH2]C(F)(F)F,97.8
allyl,C=CCCNC(=O)C(N)Cl,[CH2]CC=C + [NH]C(=O)C(N)Cl,98.6
isopropyl,CC(C)CNC(=O)C(N)Cl,[CH2]C(C)C + [NH]C(=O)C(N)Cl,99.0
cyanomethyl,N#CCCNC(=O)C(N)Cl,[CH2]CC#N + [NH]C(=O)C(N)Cl,99.0
hydroxy,NC(Cl)C(=O)NCO,[NH]C(=O)C(N)Cl + [CH2]O,99.1
tert-butyl,CC(C)(C)CNC(=O)C(N)Cl,[CH2]C(C)(C)C + [NH]C(=O)C(N)Cl,99.8
hydroxymethyl,NC(Cl)C(=O)NCCO,[NH]C(=O)C(N)Cl + [CH2]CO,99.9
acetoxy,CC(=O)OCNC(=O)C(N)Cl,[CH2]OC(C)=O + [NH]C(=O)C(N)Cl,100.1
aminomethyl,NCCNC(=O)C(N)Cl,[CH2]CN + [NH]C(=O)C(N)Cl,100.1

## Deprotonation enthalpy

substituent,molecule,product,deprotonation enthalpy (kcal/mol)
nitro,CC(F)C[N+](=O)[O-],CC(F)[CH-][N+](=O)[O-],349.3
formyl,CC(F)CC=O,CC(F)[CH-]C=O,355.6
methylsulfonyl,CC(F)CS(C)(=O)=O,CC(F)[CH-]S(C)(=O)=O,355.9
acetyl,CC(=O)CC(C)F,CC(=O)[CH-]C(C)F,358.2
carboxy,CC(F)CC(=O)O,CC(F)[CH-]C(=O)O,358.8
cyano,CC(F)CC#N,CC(F)[CH-]C#N,360.7
methoxycarbonyl,COC(=O)CC(C)F,COC(=O)[CH-]C(C)F,361.6
carbamoyl,CC(F)CC(N)=O,CC(F)[CH-]C(N)=O,365.3